Computed proton affinities (gas phase, 298.15 K, ±0.02 eV)

CC(C)(C)c1coc(N)n1:

ion formed: atom | proton affinity (eV)
- CC(C)(C)c1coc(N)[nH+]1: N | 9.792
- CC(C)(C)c1coc([NH3+])n1: N | 8.534

COC(=O)CC(C)(C)N(C)C:

- COC(=O)CC(C)(C)[NH+](C)C: N | 10.466

CC(=O)N1CC([N+](=O)[O-])CC1=O:

- CC(=[OH+])N1CC([N+](=O)[O-])CC1=O: O | 8.889
- CC(=O)N1CC([N+](=O)[O-])CC1=[OH+]: O | 8.815

NC(=O)C1=CCC1:

- NC(=[OH+])C1=CCC1: O | 9.267

CC1CC(C=NO)N1:

- CC1CC(C=NO)[NH2+]1: N | 9.927
- CC1CC(C=[NH+]O)N1: N | 9.282